**Computed conformers (gas phase, atoms numbered as in the SMILES, hydrogens last, ±0.1 kcal/mol)**

COc1ccc(N(C(=O)O)N(C)C)cc1:

{"conformer": "1", "shape": "C1-O2-C3-C4 -1°; C5-C6-N7-C8 135°; C6-N7-C8-O9 175°; N7-C8-O10-H21 -179°; C6-N7-N11-C12 -109°", "energy_above_the_lowest_kcal_per_mol": 0.00}
{"conformer": "2", "shape": "C1-O2-C3-C4 180°; C5-C6-N7-C8 -148°; C6-N7-C8-O9 2°; N7-C8-O10-H21 -180°; C6-N7-N11-C12 -115°", "energy_above_the_lowest_kcal_per_mol": 0.75}
{"conformer": "3", "shape": "C1-O2-C3-C4 0°; C5-C6-N7-C8 -149°; C6-N7-C8-O9 2°; N7-C8-O10-H21 -180°; C6-N7-N11-C12 -114°", "energy_above_the_lowest_kcal_per_mol": 0.88}

CC(=O)N[C@H](C=O)/C=C/c1ccccc1:

{"conformer": "1", "shape": "C1-C2-N4-C5 173°; C2-N4-C5-C6 -154°; N4-C5-C6-O7 -5°; N4-C5-C8-C9 -120°; C8-C9-C10-C11 -167°", "energy_above_the_lowest_kcal_per_mol": 0.00}
{"conformer": "2", "shape": "C1-C2-N4-C5 176°; C2-N4-C5-C6 -161°; N4-C5-C6-O7 -6°; N4-C5-C8-C9 102°; C8-C9-C10-C11 15°", "energy_above_the_lowest_kcal_per_mol": 0.87}
{"conformer": "3", "shape": "C1-C2-N4-C5 168°; C2-N4-C5-C6 -77°; N4-C5-C6-O7 -13°; N4-C5-C8-C9 104°; C8-C9-C10-C11 -14°", "energy_above_the_lowest_kcal_per_mol": 1.85}
{"conformer": "4", "shape": "C1-C2-N4-C5 166°; C2-N4-C5-C6 -88°; N4-C5-C6-O7 -11°; N4-C5-C8-C9 -132°; C8-C9-C10-C11 -167°", "energy_above_the_lowest_kcal_per_mol": 2.12}
{"conformer": "5", "shape": "C1-C2-N4-C5 171°; C2-N4-C5-C6 -79°; N4-C5-C6-O7 -14°; N4-C5-C8-C9 -131°; C8-C9-C10-C11 174°", "energy_above_the_lowest_kcal_per_mol": 2.26}

CC(=O)N[C@H](C=O)/C=C\c1ccccc1:

{"conformer": "1", "shape": "C1-C2-N4-C5 179°; C2-N4-C5-C6 -158°; N4-C5-C6-O7 -5°; N4-C5-C8-C9 -136°; C8-C9-C10-C11 -135°", "energy_above_the_lowest_kcal_per_mol": 0.00}
{"conformer": "2", "shape": "C1-C2-N4-C5 173°; C2-N4-C5-C6 -156°; N4-C5-C6-O7 -5°; N4-C5-C8-C9 -137°; C8-C9-C10-C11 -132°", "energy_above_the_lowest_kcal_per_mol": 0.06}
{"conformer": "3", "shape": "C1-C2-N4-C5 -175°; C2-N4-C5-C6 -172°; N4-C5-C6-O7 -7°; N4-C5-C8-C9 25°; C8-C9-C10-C11 -121°", "energy_above_the_lowest_kcal_per_mol": 2.24}
{"conformer": "4", "shape": "C1-C2-N4-C5 168°; C2-N4-C5-C6 59°; N4-C5-C6-O7 -160°; N4-C5-C8-C9 -40°; C8-C9-C10-C11 -55°", "energy_above_the_lowest_kcal_per_mol": 3.35}
{"conformer": "5", "shape": "C1-C2-N4-C5 -171°; C2-N4-C5-C6 -121°; N4-C5-C6-O7 -134°; N4-C5-C8-C9 35°; C8-C9-C10-C11 -124°", "energy_above_the_lowest_kcal_per_mol": 4.13}

NCC(CN)C[C@H]1CO1:

{"conformer": "1", "shape": "H10-N1-C2-C3 -82°; N1-C2-C3-C4 -68°; C2-C3-C4-N5 -174°; C3-C4-N5-H17 -171°; C2-C3-C6-C7 56°", "energy_above_the_lowest_kcal_per_mol": 0.00}
{"conformer": "2", "shape": "H10-N1-C2-C3 -79°; N1-C2-C3-C4 -70°; C2-C3-C4-N5 70°; C3-C4-N5-H17 76°; C2-C3-C6-C7 54°; hydrogen bond N5-H···N1 2.28 Å", "energy_above_the_lowest_kcal_per_mol": 0.41}
{"conformer": "3", "shape": "H10-N1-C2-C3 166°; N1-C2-C3-C4 52°; C2-C3-C4-N5 48°; C3-C4-N5-H17 179°; C2-C3-C6-C7 -72°", "energy_above_the_lowest_kcal_per_mol": 0.86}
{"conformer": "4", "shape": "H10-N1-C2-C3 -67°; N1-C2-C3-C4 174°; C2-C3-C4-N5 180°; C3-C4-N5-H17 51°; C2-C3-C6-C7 -70°", "energy_above_the_lowest_kcal_per_mol": 1.16}
{"conformer": "5", "shape": "H10-N1-C2-C3 60°; N1-C2-C3-C4 170°; C2-C3-C4-N5 -171°; C3-C4-N5-H17 -170°; C2-C3-C6-C7 78°; hydrogen bond N1-H···O9 2.08 Å", "energy_above_the_lowest_kcal_per_mol": 1.75}

OC[C@H](CCl)C(F)(F)F:

{"conformer": "1", "shape": "H10-O1-C2-C3 70°; O1-C2-C3-C4 50°; C2-C3-C4-Cl5 67°; C2-C3-C6-F7 62°", "energy_above_the_lowest_kcal_per_mol": 0.00}
{"conformer": "2", "shape": "H10-O1-C2-C3 -66°; O1-C2-C3-C4 -161°; C2-C3-C4-Cl5 71°; C2-C3-C6-F7 66°", "energy_above_the_lowest_kcal_per_mol": 0.66}
{"conformer": "3", "shape": "H10-O1-C2-C3 169°; O1-C2-C3-C4 -61°; C2-C3-C4-Cl5 -59°; C2-C3-C6-F7 53°", "energy_above_the_lowest_kcal_per_mol": 0.89}
{"conformer": "4", "shape": "H10-O1-C2-C3 69°; O1-C2-C3-C4 47°; C2-C3-C4-Cl5 153°; C2-C3-C6-F7 178°", "energy_above_the_lowest_kcal_per_mol": 1.64}
{"conformer": "5", "shape": "H10-O1-C2-C3 -178°; O1-C2-C3-C4 -66°; C2-C3-C4-Cl5 158°; C2-C3-C6-F7 179°", "energy_above_the_lowest_kcal_per_mol": 2.00}

COc1ccc(CO/C=C/S(C)(=O)=O)cc1:

{"conformer": "1", "shape": "C1-O2-C3-C4 -1°; C5-C6-C7-O8 -142°; C6-C7-O8-C9 70°; C7-O8-C9-C10 0°; C9-C10-S11-C12 109°", "energy_above_the_lowest_kcal_per_mol": 0.00}
{"conformer": "2", "shape": "C1-O2-C3-C4 0°; C5-C6-C7-O8 -40°; C6-C7-O8-C9 -72°; C7-O8-C9-C10 1°; C9-C10-S11-C12 -111°", "energy_above_the_lowest_kcal_per_mol": 0.09}
{"conformer": "3", "shape": "C1-O2-C3-C4 178°; C5-C6-C7-O8 -47°; C6-C7-O8-C9 -73°; C7-O8-C9-C10 -1°; C9-C10-S11-C12 108°", "energy_above_the_lowest_kcal_per_mol": 0.66}